Bonds broken and formed, computed (isolated molecules, 298.15 K, bond dissociation enthalpies in kcal/mol, ±0.5 kcal/mol)

CC(C)(C)c1ccncc1O + S -> CC(C)(C)c1ccncc1S + O: ΔH -2.4 kcal/mol
  broken: C-O in CC(C)(C)c1ccncc1O 109.0, S-H in S 90.9
  formed: C-S in CC(C)(C)c1ccncc1S 83.7, O-H in O 118.6